Computed weakest bonds (isolated molecules, 298.15 K, ±0.5 kcal/mol)

{"molecule": "CSC1CC(=O)N([N+](=O)[O-])C1", "weakest_bond": "N-N", "bond_dissociation_enthalpy_kcal_per_mol": 45.6}
{"molecule": "NC(=O)C1CCN([N+](=O)[O-])CC1", "weakest_bond": "N-N", "bond_dissociation_enthalpy_kcal_per_mol": 48.7}